Conformers, calculated (gas phase, atoms numbered as in the SMILES, hydrogens last, from a machine-learned potential, ±0.004 eV)

C[P@](CS)[C@H]1CC[C@@H](OC(F)(F)F)CNC1

conformer: shape, energy above the lowest (eV)
- 1: C1-P2-C3-S4 74°; P2-C3-S4-H22 52°; C1-P2-C5-C6 177°; C7-C8-O9-C10 -124°; C8-O9-C10-F11 -58°, 0.000
- 2: C1-P2-C3-S4 -54°; P2-C3-S4-H22 179°; C1-P2-C5-C6 160°; C7-C8-O9-C10 -110°; C8-O9-C10-F11 58°, 0.022
- 3: C1-P2-C3-S4 74°; P2-C3-S4-H22 50°; C1-P2-C5-C6 61°; C7-C8-O9-C10 -123°; C8-O9-C10-F11 -179°, 0.083
- 4: C1-P2-C3-S4 71°; P2-C3-S4-H22 53°; C1-P2-C5-C6 159°; C7-C8-O9-C10 -132°; C8-O9-C10-F11 -178°, 0.097
- 5: C1-P2-C3-S4 69°; P2-C3-S4-H22 53°; C1-P2-C5-C6 163°; C7-C8-O9-C10 -97°; C8-O9-C10-F11 -64°, 0.098

C[P@](CS)[C@@H]1CC[C@@H](OC(F)(F)F)CNC1

- 1: C1-P2-C3-S4 -50°; P2-C3-S4-H22 -69°; C1-P2-C5-C6 -74°; C7-C8-O9-C10 -129°; C8-O9-C10-F11 62°, 0.000
- 2: C1-P2-C3-S4 70°; P2-C3-S4-H22 53°; C1-P2-C5-C6 -75°; C7-C8-O9-C10 -128°; C8-O9-C10-F11 62°, 0.019
- 3: C1-P2-C3-S4 74°; P2-C3-S4-H22 49°; C1-P2-C5-C6 56°; C7-C8-O9-C10 -121°; C8-O9-C10-F11 -59°, 0.051
- 4: C1-P2-C3-S4 74°; P2-C3-S4-H22 49°; C1-P2-C5-C6 -171°; C7-C8-O9-C10 -168°; C8-O9-C10-F11 42°, 0.077
- 5: C1-P2-C3-S4 75°; P2-C3-S4-H22 50°; C1-P2-C5-C6 -58°; C7-C8-O9-C10 -165°; C8-O9-C10-F11 -76°, 0.081

N#Cc1ccc(COC(=O)OCN)cc1

- 1: C5-C6-C7-O8 76°; C6-C7-O8-C9 80°; C7-O8-C9-O10 3°; O8-C9-O11-C12 179°; C9-O11-C12-N13 -72°, 0.000
- 2: C5-C6-C7-O8 105°; C6-C7-O8-C9 -80°; C7-O8-C9-O10 -3°; O8-C9-O11-C12 180°; C9-O11-C12-N13 -178°, 0.070
- 3: C5-C6-C7-O8 -59°; C6-C7-O8-C9 179°; C7-O8-C9-O10 0°; O8-C9-O11-C12 -180°; C9-O11-C12-N13 -180°, 0.114
- 4: C5-C6-C7-O8 -89°; C6-C7-O8-C9 180°; C7-O8-C9-O10 0°; O8-C9-O11-C12 -180°; C9-O11-C12-N13 179°, 0.118

C[P@]([C@H]1CCSC[C@H]1O[C@H]1CCc2[nH]nnc21)[C@H](O)S(C)(=O)=O

- 1: C1-P2-C3-C4 63°; C7-C8-O9-C10 -151°; C8-O9-C10-C11 92°; C1-P2-C18-O19 41°; P2-C18-O19-H42 146°; P2 on C3 axial; O9 on C8 equatorial; hydrogen bond O19-H···N16 1.91 Å, 0.000
- 2: C1-P2-C3-C4 38°; C7-C8-O9-C10 -131°; C8-O9-C10-C11 160°; C1-P2-C18-O19 28°; P2-C18-O19-H42 144°; P2 on C3 axial; O9 on C8 equatorial; hydrogen bond O19-H···N15 2.17 Å, 0.011
- 3: C1-P2-C3-C4 79°; C7-C8-O9-C10 -75°; C8-O9-C10-C11 -161°; C1-P2-C18-O19 35°; P2-C18-O19-H42 176°, 0.210
- 4: C1-P2-C3-C4 71°; C7-C8-O9-C10 58°; C8-O9-C10-C11 151°; C1-P2-C18-O19 -176°; P2-C18-O19-H42 -28°; hydrogen bond O19-H···O9 1.76 Å, 0.236
- 5: C1-P2-C3-C4 163°; C7-C8-O9-C10 -81°; C8-O9-C10-C11 94°; C1-P2-C18-O19 31°; P2-C18-O19-H42 -71°, 0.357

CC(C)(C)[C@H]1CCC(=O)[C@H](c2ccccc2)C1

- 1: C1-C2-C5-C6 54°; C8-C10-C11-C12 -137°, 0.000
- 2: C1-C2-C5-C6 66°; C8-C10-C11-C12 -57°, 0.113
- 3: C1-C2-C5-C6 166°; C8-C10-C11-C12 -55°, 0.117
- 4: C1-C2-C5-C6 -61°; C8-C10-C11-C12 -63°, 0.118

C[C@H]1C[C@H](N)CC[C@H]1N

- 1: C3-C4-N5-H17 60°; C7-C8-N9-H24 -61°; C1 on C2 axial; N5 on C4 equatorial; N9 on C8 equatorial, 0.000
- 2: C3-C4-N5-H17 68°; C7-C8-N9-H24 -166°, 0.175
- 3: C3-C4-N5-H17 -59°; C7-C8-N9-H24 -47°, 0.202
- 4: C3-C4-N5-H17 59°; C7-C8-N9-H24 -56°, 0.217
- 5: C3-C4-N5-H17 69°; C7-C8-N9-H24 59°, 0.249